Calculated geometry (gas phase, Å, at the energy minimum):

**N#Cc1ccc([C@@H]2C=C2CC(=O)O)cc1, C12H9NO2**

24
N#Cc1ccc([C@@H]2C=C2CC(=O)O)cc1
C 0.691 3.219 0.131
C -0.402 -3.733 -0.727
C -1.256 0.155 -0.918
H 1.417 1.200 2.759
H -2.910 -1.131 0.384
C -0.117 2.352 -0.588
C -0.388 1.065 -0.121
O -1.268 -3.973 0.068
N 2.759 4.412 2.698
C 0.985 1.516 1.821
H -1.639 0.610 -1.829
C 1.247 2.802 1.341
H -0.549 2.677 -1.526
O 0.440 -4.668 -1.209
C -1.027 -1.334 -0.895
H 0.895 4.215 -0.235
C 2.083 3.692 2.092
H -0.031 -0.332 1.471
C -0.088 -2.383 -1.321
H 0.195 -5.501 -0.787
C -2.068 -0.928 -0.250
C 0.175 0.660 1.093
H 0.933 -2.115 -1.041
H -0.077 -2.476 -2.409

Rotational constants (GHz): 1.534, 0.239, 0.223

**O=C(O)[C@@H]1CCC(=O)[C@H](S)C1, C7H10O3S**

21
O=C(O)[C@@H]1CCC(=O)[C@H](S)C1
H -0.728 -0.161 -1.557
H 0.515 -2.036 -0.441
O 0.252 -1.599 2.587
H 1.719 -0.005 -1.210
H 1.467 0.740 0.363
C -0.344 0.532 -0.802
O 0.394 1.780 -2.668
C -0.034 -1.287 1.455
C -0.208 1.879 -1.464
H -2.282 0.928 0.065
H 2.261 -2.083 2.064
O -0.560 2.930 -0.998
C -1.399 -0.764 1.075
S 2.575 -1.974 0.765
H -2.007 -0.710 1.976
H -1.858 -1.486 0.393
C 1.041 0.040 -0.360
H -0.927 1.345 1.089
C 0.947 -1.347 0.290
C -1.295 0.598 0.384
H 0.472 2.680 -3.009

Rotational constants (GHz): 1.603, 0.600, 0.471

**C[C@@H](CC(=O)O)c1nc(Nc2nnn(C#N)n2)n[nH]1, C8H9N9O2**

28
C[C@@H](CC(=O)O)c1nc(Nc2nnn(C#N)n2)n[nH]1
N 0.306 -5.013 2.686
H 2.854 3.080 -2.911
C -1.807 2.944 0.284
C 1.079 -6.099 0.741
N 1.469 -7.046 0.203
C -0.600 0.867 -0.334
C 0.406 3.086 -0.878
C 1.232 2.697 -2.073
N 0.623 -5.004 1.383
H 1.025 2.999 0.016
N -0.357 -1.793 1.779
C -0.887 2.282 -0.733
O 2.390 3.371 -2.115
N 0.447 -3.812 0.770
H 0.148 0.043 -2.123
N -0.755 0.352 0.878
N 0.061 -1.252 -0.509
H 0.174 4.147 -0.988
O 0.916 1.897 -2.920
H -0.688 -1.415 2.649
C 0.002 -3.099 1.786
H -2.726 2.375 0.403
H -2.059 3.952 -0.044
C -0.338 -0.928 0.703
H -1.377 2.259 -1.708
N -0.088 -3.817 2.955
N -0.124 -0.073 -1.161
H -1.326 3.001 1.258

Rotational constants (GHz): 0.874, 0.151, 0.136

**C=C[C@@H](OC/C=C/N)OC(F)(F)F, C7H10F3NO2**

23
C=C[C@@H](OC/C=C/N)OC(F)(F)F
O -0.610 -0.097 1.366
C -0.739 -2.804 1.711
H -1.461 1.696 1.595
F 2.235 0.866 -0.626
H 0.321 -0.636 -0.367
H -0.757 -3.865 1.913
C -0.823 1.231 0.847
H 0.127 1.768 0.823
F 2.824 -1.193 -0.508
H -2.463 0.808 -0.571
C -0.841 1.685 -1.587
F 3.714 0.258 0.818
C 0.272 -2.259 1.043
C 2.582 -0.105 0.240
H 0.162 2.084 -1.504
H -1.559 -2.199 2.067
C 0.358 -0.804 0.714
H -2.325 1.510 -2.966
C -1.464 1.223 -0.495
H 1.099 -2.856 0.683
N -1.332 1.645 -2.881
O 1.665 -0.314 1.179
H -0.986 2.359 -3.496

Rotational constants (GHz): 0.850, 0.601, 0.428

**N#CCC[P@@H]O, C3H6NOP**

12
N#CCC[P@@H]O
H -1.322 -0.950 0.042
H -0.686 1.247 1.055
C -0.263 -1.383 1.783
N -0.214 -1.809 2.857
H -1.229 1.009 -1.572
H 1.013 0.837 0.913
C -0.319 -0.803 0.441
H 1.613 0.737 -2.549
C 0.035 0.686 0.455
O 0.939 0.315 -2.015
H 0.371 -1.346 -0.203
P 0.062 1.460 -1.205

Rotational constants (GHz): 9.294, 1.218, 1.132

**C=C[C@@H](CC(C)=O)C(=O)NCC(C)(C)C, C12H21NO2**

36
C=C[C@@H](CC(C)=O)C(=O)NCC(C)(C)C
H -0.655 0.025 -4.187
H 1.248 -1.037 -0.355
H -1.222 -1.325 2.506
N -0.832 0.052 1.008
C -0.812 -1.312 1.493
H 1.130 -1.057 3.405
C 1.523 -1.145 2.390
H 0.481 -2.609 -0.561
C -0.118 2.636 0.177
H -1.445 3.734 1.397
C -0.417 3.517 1.133
H 1.680 -0.143 1.989
H -1.477 -1.884 0.848
C 1.139 -2.028 0.085
H 2.498 -1.630 2.449
H -0.257 -3.956 1.464
H 2.121 -2.503 0.095
H 1.388 -3.871 2.097
H -0.468 0.790 1.584
C -1.154 1.867 -0.592
H -0.298 1.662 -4.723
H 1.035 0.495 -4.478
H 0.034 -3.333 3.093
H -1.915 1.638 -2.595
O -1.612 -0.442 -1.063
O 1.132 0.947 -1.989
C -1.011 1.997 -2.107
H -2.137 2.261 -0.315
C -1.207 0.373 -0.248
H -0.888 3.048 -2.384
C 0.169 1.231 -2.669
C 0.425 -3.361 2.074
C 0.071 0.836 -4.115
H 0.914 2.431 -0.077
C 0.580 -1.954 1.503
H 0.356 4.049 1.667

Rotational constants (GHz): 0.829, 0.395, 0.330